## Calculated proton affinities (isolated molecules, 298.15 K, machine-learned potential, ±0.6 kcal/mol)

### CC(=O)NC1CC(c2ccccc2)C(=O)O1

{"ion_formed": "CC(=[OH+])NC1CC(c2ccccc2)C(=O)O1", "atom": "O", "proton_affinity_kcal_per_mol": 211.5}
{"ion_formed": "CC(=O)NC1CC(c2ccccc2)C(=[OH+])O1", "atom": "O", "proton_affinity_kcal_per_mol": 211.4}

### CC(=O)NC1CC(c2ccccc2)OC1=O

{"ion_formed": "CC(=[OH+])NC1CC(c2ccccc2)OC1=O", "atom": "O", "proton_affinity_kcal_per_mol": 216.9}
{"ion_formed": "CC(=O)NC1CC(c2ccccc2)[OH+]C1=O", "atom": "O", "proton_affinity_kcal_per_mol": 188.8}

### CC(=O)OC1CC(C#N)OC1=O

{"ion_formed": "CC(=[OH+])OC1CC(C#N)OC1=O", "atom": "O", "proton_affinity_kcal_per_mol": 195.9}
{"ion_formed": "CC(=O)OC1CC(C#N)OC1=[OH+]", "atom": "O", "proton_affinity_kcal_per_mol": 195.9}
{"ion_formed": "CC(=O)OC1CC(C#[NH+])OC1=O", "atom": "N", "proton_affinity_kcal_per_mol": 188.8}
{"ion_formed": "CC(=O)[OH+]C1CC(C#N)OC1=O", "atom": "O", "proton_affinity_kcal_per_mol": 173.1}

### CC(=O)OC1CC(C(=O)O)C(=O)O1

{"ion_formed": "CC(=O)OC1CC(C(=O)O)C(=[OH+])O1", "atom": "O", "proton_affinity_kcal_per_mol": 203.5}
{"ion_formed": "CC(=O)OC1CC(C(O)=[OH+])C(=O)O1", "atom": "O", "proton_affinity_kcal_per_mol": 202.3}

### CC(=O)OC1CC(C(C)(C)C)C(=O)O1

{"ion_formed": "CC(=O)OC1CC(C(C)(C)C)C(=[OH+])O1", "atom": "O", "proton_affinity_kcal_per_mol": 204.4}
{"ion_formed": "CC(=[OH+])OC1CC(C(C)(C)C)C(=O)O1", "atom": "O", "proton_affinity_kcal_per_mol": 200.0}
{"ion_formed": "CC(=O)[OH+]C1CC(C(C)(C)C)C(=O)O1", "atom": "O", "proton_affinity_kcal_per_mol": 177.5}

### CC(=O)OC1CC(C(C)C)OC1=O

{"ion_formed": "CC(=O)OC1CC(C(C)C)OC1=[OH+]", "atom": "O", "proton_affinity_kcal_per_mol": 209.8}
{"ion_formed": "CC(=O)OC1CC(C(C)C)[OH+]C1=O", "atom": "O", "proton_affinity_kcal_per_mol": 186.4}
{"ion_formed": "CC(=O)[OH+]C1CC(C(C)C)OC1=O", "atom": "O", "proton_affinity_kcal_per_mol": 183.9}

### CC(=O)OC1CC(C(F)(F)F)C(=O)O1

{"ion_formed": "CC(=O)OC1CC(C(F)(F)F)C(=[OH+])O1", "atom": "O", "proton_affinity_kcal_per_mol": 194.4}
{"ion_formed": "CC(=[OH+])OC1CC(C(F)(F)F)C(=O)O1", "atom": "O", "proton_affinity_kcal_per_mol": 191.2}
{"ion_formed": "CC(=O)[OH+]C1CC(C(F)(F)F)C(=O)O1", "atom": "O", "proton_affinity_kcal_per_mol": 176.0}

### CC(=O)OC1CC(C(N)=O)C(=O)O1

{"ion_formed": "CC(=O)OC1CC(C(N)=[OH+])C(=O)O1", "atom": "O", "proton_affinity_kcal_per_mol": 211.9}
{"ion_formed": "CC(=O)OC1CC(C(N)=O)C(=[OH+])O1", "atom": "O", "proton_affinity_kcal_per_mol": 204.9}
{"ion_formed": "CC(=[OH+])OC1CC(C(N)=O)C(=O)O1", "atom": "O", "proton_affinity_kcal_per_mol": 200.3}

### CC(=O)OC1CC(C(N)=O)OC1=O

{"ion_formed": "CC(=O)OC1CC(C(N)=O)OC1=[OH+]", "atom": "O", "proton_affinity_kcal_per_mol": 206.8}
{"ion_formed": "CC(=O)OC1CC(C(N)=[OH+])OC1=O", "atom": "O", "proton_affinity_kcal_per_mol": 206.4}

### CC(=O)OC1CC(C)C(=O)O1

{"ion_formed": "CC(=O)OC1CC(C)C(=[OH+])O1", "atom": "O", "proton_affinity_kcal_per_mol": 201.9}
{"ion_formed": "CC(=[OH+])OC1CC(C)C(=O)O1", "atom": "O", "proton_affinity_kcal_per_mol": 198.1}
{"ion_formed": "CC(=O)OC1CC(C)C(=O)[OH+]1", "atom": "O", "proton_affinity_kcal_per_mol": 186.9}
{"ion_formed": "CC(=O)[OH+]C1CC(C)C(=O)O1", "atom": "O", "proton_affinity_kcal_per_mol": 175.6}

### CC(=O)OC1CC(C2CC2)C(=O)O1

{"ion_formed": "CC(=O)OC1CC(C2CC2)C(=[OH+])O1", "atom": "O", "proton_affinity_kcal_per_mol": 203.6}
{"ion_formed": "CC(=[OH+])OC1CC(C2CC2)C(=O)O1", "atom": "O", "proton_affinity_kcal_per_mol": 198.6}
{"ion_formed": "CC(=O)[OH+]C1CC(C2CC2)C(=O)O1", "atom": "O", "proton_affinity_kcal_per_mol": 182.5}

### CC(=O)OC1CC(C=O)C(=O)O1

{"ion_formed": "CC(=O)OC1CC(C=O)C(=[OH+])O1", "atom": "O", "proton_affinity_kcal_per_mol": 201.1}
{"ion_formed": "CC(=O)OC1CC(C=[OH+])C(=O)O1", "atom": "O", "proton_affinity_kcal_per_mol": 198.0}
{"ion_formed": "CC(=[OH+])OC1CC(C=O)C(=O)O1", "atom": "O", "proton_affinity_kcal_per_mol": 196.1}